# Calculated bond strengths (gas phase, 298.15 K, some bonds left out, ±2 kJ/mol)

## OCC(Cl)C1CC1

bond	radicals formed	bond dissociation enthalpy (kJ/mol)
C-O	hydroxyl radical, [OH] + [CH2]C(Cl)C1CC1	399.8
C-C	[CH2]O + Cl[CH]C1CC1	354.4
C-Cl	OC[CH]C1CC1 + chlorine atom, [Cl]	356.0
C-C	OC[CH]Cl + [CH]1CC1	416.7
O-H	[O]CC(Cl)C1CC1 + hydrogen atom, [H]	448.9
C-H	O[CH]C(Cl)C1CC1 + hydrogen atom, [H]	397.7
C-H	OC[C](Cl)C1CC1 + hydrogen atom, [H]	403.0
C-H	OCC(Cl)[C]1CC1 + hydrogen atom, [H]	448.0
C-H	OCC(Cl)C1[CH]C1 + hydrogen atom, [H]	456.7

## O=C(NCO)NCCO

bond	radicals formed	bond dissociation enthalpy (kJ/mol)
C-N	O=[C]NCCO + [NH]CO	404.8
C-N	[NH]C(=O)NCCO + [CH2]O	394.8
C-O	[CH2]NC(=O)NCCO + hydroxyl radical, [OH]	392.6
C-N	O=[C]NCO + [NH]CCO	403.2
C-N	[NH]C(=O)NCO + [CH2]CO	393.3
C-C	[CH2]NC(=O)NCO + [CH2]O	344.1
C-O	[CH2]CNC(=O)NCO + hydroxyl radical, [OH]	402.8
N-H	O=C([N]CO)NCCO + hydrogen atom, [H]	437.2
C-H	O=C(N[CH]O)NCCO + hydrogen atom, [H]	397.5
O-H	[O]CNC(=O)NCCO + hydrogen atom, [H]	454.2
N-H	O=C([N]CCO)NCO + hydrogen atom, [H]	431.0
C-H	O=C(N[CH]CO)NCO + hydrogen atom, [H]	391.9
C-H	O=C(NCO)NC[CH]O + hydrogen atom, [H]	389.1
O-H	[O]CCNC(=O)NCO + hydrogen atom, [H]	440.3

## SC1C=CC=CC=C1

bond	radicals formed	bond dissociation enthalpy (kJ/mol)
C-S	sulfanyl radical, [SH] + [CH]1C=CC=CC=C1	201.7
S-H	[S]C1C=CC=CC=C1 + hydrogen atom, [H]	367.6
C-H	S[C]1C=CC=CC=C1 + hydrogen atom, [H]	302.1
C-H	SC1[C]=CC=CC=C1 + hydrogen atom, [H]	454.1
C-H	SC1C=[C]C=CC=C1 + hydrogen atom, [H]	448.6
C-H	SC1C=C[C]=CC=C1 + hydrogen atom, [H]	454.8

## CCCCCCC(N)=O

bond	radicals formed	bond dissociation enthalpy (kJ/mol)
C-C	methyl radical, [CH3] + [CH2]CCCCC(N)=O	372.1
C-C	ethyl radical, [CH2]C + [CH2]CCCC(N)=O	368.7
C-C	[CH2]CC + [CH2]CCC(N)=O	371.1
C-C	[CH2]CCC + [CH2]CC(N)=O	371.5
C-C	[CH2]CCCC + [CH2]C(N)=O	359.1
C-C	[CH2]CCCCC + N[C]=O	364.1
C-N	CCCCCC[C]=O + amino radical, [NH2]	410.1
C-H	[CH2]CCCCCC(N)=O + hydrogen atom, [H]	422.2
C-H	C[CH]CCCCC(N)=O + hydrogen atom, [H]	409.7
C-H	CC[CH]CCCC(N)=O + hydrogen atom, [H]	413.4
C-H	CCC[CH]CCC(N)=O + hydrogen atom, [H]	413.3
C-H	CCCC[CH]CC(N)=O + hydrogen atom, [H]	416.7
C-H	CCCCC[CH]C(N)=O + hydrogen atom, [H]	392.8
N-H	CCCCCCC([NH])=O + hydrogen atom, [H]	468.4

## CC(C)(C)C1(F)NC1F

bond	radicals formed	bond dissociation enthalpy (kJ/mol)
C-C	tert-butyl radical, C[C](C)C + F[C]1NC1F	406.7
C-F	CC(C)(C)[C]1NC1F + fluorine atom, [F]	499.2
C-F	CC(C)(C)C1(F)[CH]N1 + fluorine atom, [F]	491.2
C-H	[CH2]C(C)(C)C1(F)NC1F + hydrogen atom, [H]	430.3
N-H	CC(C)(C)C1(F)[N]C1F + hydrogen atom, [H]	433.5
C-H	CC(C)(C)C1(F)N[C]1F + hydrogen atom, [H]	443.0

## COC(=O)CC(C)CO

bond	radicals formed	bond dissociation enthalpy (kJ/mol)
C-O	methyl radical, [CH3] + CC(CO)CC([O])=O	369.2
C-O	methoxy radical, C[O] + CC(CO)C[C]=O	423.5
C-C	CO[C]=O + [CH2]C(C)CO	398.3
C-C	[CH2]C(=O)OC + C[CH]CO	361.6
C-C	COC(=O)C[CH]CO + methyl radical, [CH3]	371.6
C-C	C[CH]CC(=O)OC + [CH2]O	363.7
C-O	[CH2]C(C)CC(=O)OC + hydroxyl radical, [OH]	400.4
C-H	COC(=O)[CH]C(C)CO + hydrogen atom, [H]	394.3
C-H	COC(=O)C[C](C)CO + hydrogen atom, [H]	405.7
C-H	[CH2]C(CO)CC(=O)OC + hydrogen atom, [H]	426.5
C-H	COC(=O)CC(C)[CH]O + hydrogen atom, [H]	390.1
O-H	COC(=O)CC(C)C[O] + hydrogen atom, [H]	440.0